Reaction enthalpies from bond strengths (computed, isolated molecules, 298.15 K, bond dissociation enthalpies in kcal/mol, from a machine-learned potential, ±0.6 kcal/mol)

C#CCC=CC=NC(=O)O + F -> O=C(O)F + C#CCC=CC=N: ΔH 6.6 kcal/mol
  broken: C-N in C#CCC=CC=NC(=O)O 82.9, F-H in F 136.3
  formed: C-F in O=C(O)F 121.6, N-H in C#CCC=CC=N 91.0

CS(=O)(=O)CCc1cccc(O)c1 + OO -> CS(=O)(=O)CCO + Oc1cccc(O)c1: ΔH -52.8 kcal/mol
  broken: C-C in CS(=O)(=O)CCc1cccc(O)c1 103.5, O-O in OO 50.1
  formed: C-O in CS(=O)(=O)CCO 94.8, C-O in Oc1cccc(O)c1 111.6

CC(=O)Oc1ccncc1[N+](=O)[O-] + O -> CC(=O)OO + O=[N+]([O-])c1cccnc1: ΔH 57.1 kcal/mol
  broken: O-C in CC(=O)Oc1ccncc1[N+](=O)[O-] 99.5, O-H in O 118.6
  formed: O-O in CC(=O)OO 45.8, C-H in O=[N+]([O-])c1cccnc1 115.2

O=Cc1cc(-c2ccccc2)no1 + CCl -> CC(=O)c1cc(-c2ccccc2)no1 + Cl: ΔH -15.8 kcal/mol
  broken: C-H in O=Cc1cc(-c2ccccc2)no1 92.4, C-Cl in CCl 83.6
  formed: C-C in CC(=O)c1cc(-c2ccccc2)no1 88.8, H-Cl in Cl 103.0